# Conformers (calculated, isolated molecules, atoms numbered as in the SMILES, hydrogens last, ±0.1 kcal/mol)

## C#CN1CC[C@H](F)[C@@H]1[P@](C)CNc1ccc(Cl)c(C)c1N(C)C

conformer	shape	relative energy (kcal/mol)
1	C6-C8-P9-C10 155°; C8-P9-C11-N12 46°; P9-C11-N12-C13 -179°; C11-N12-C13-C14 22°; C18-C20-N21-C22 -51°	0.00
2	C6-C8-P9-C10 -173°; C8-P9-C11-N12 49°; P9-C11-N12-C13 179°; C11-N12-C13-C14 20°; C18-C20-N21-C22 -49°	0.41
3	C6-C8-P9-C10 164°; C8-P9-C11-N12 49°; P9-C11-N12-C13 -163°; C11-N12-C13-C14 -25°; C18-C20-N21-C22 -88°	0.67
4	C6-C8-P9-C10 -174°; C8-P9-C11-N12 -180°; P9-C11-N12-C13 174°; C11-N12-C13-C14 22°; C18-C20-N21-C22 89°	1.43
5	C6-C8-P9-C10 173°; C8-P9-C11-N12 -72°; P9-C11-N12-C13 -83°; C11-N12-C13-C14 17°; C18-C20-N21-C22 88°	1.49

## C#CN1CC[C@H]([N+](=O)[O-])[C@@]1(C)Cc1ccccn1

conformer	shape	relative energy (kcal/mol)
1	C5-C6-N7-O8 148°; C6-C10-C12-C13 52°; C10-C12-C13-C14 84°	0.00
2	C5-C6-N7-O8 -29°; C6-C10-C12-C13 -69°; C10-C12-C13-C14 -98°	1.07
3	C5-C6-N7-O8 -17°; C6-C10-C12-C13 60°; C10-C12-C13-C14 97°	1.20

## C#CN1CC[C@]2(Cl)[C@@H](C1)NCN2C(F)(F)F

conformer	shape	relative energy (kcal/mol)
1	C11-N12-C13-F14 -179°	0.00
2	C11-N12-C13-F14 61°	0.25
3	C11-N12-C13-F14 59°	6.13
4	C11-N12-C13-F14 -73°	6.36
5	C11-N12-C13-F14 58°	6.92

## C#CN1CC[C@]2(OCC)[C@H](CN[C@@]2(C)Cl)C1

conformer	shape	relative energy (kcal/mol)
1	C5-C6-O7-C8 43°; C6-O7-C8-C9 158°	0.00
2	C5-C6-O7-C8 41°; C6-O7-C8-C9 157°	1.25
3	C5-C6-O7-C8 44°; C6-O7-C8-C9 -155°	1.97

## C#CN1CC[C@]2(OCC)[C@@H](CN[C@]2(C)Cl)C1

conformer	shape	relative energy (kcal/mol)
1	C5-C6-O7-C8 52°; C6-O7-C8-C9 169°	0.00
2	C5-C6-O7-C8 53°; C6-O7-C8-C9 166°	3.92
3	C5-C6-O7-C8 42°; C6-O7-C8-C9 161°	4.10
4	C5-C6-O7-C8 -147°; C6-O7-C8-C9 -173°	4.45